Calculated bond strengths (isolated molecules, 298.15 K, ±0.5 kcal/mol):

**C#CCC=CCOCC=C**

bond	radicals formed	bond dissociation enthalpy (kcal/mol)
C-C	[C]#C + [CH2]C=CCOCC=C	110.5
C-C	C#C[CH2] + [CH]=CCOCC=C	90.1
C-C	[CH]=CCC#C + [CH2]OCC=C	98.6
C-O	C#CCC=C[CH2] + C=CC[O]	71.3
C-O	C#CCC=CC[O] + [CH2]C=C (allyl radical)	70.3
C-C	C#CCC=CCO[CH2] + [CH]=C (vinyl radical)	96.9
C-H	[C]#CCC=CCOCC=C + [H] (hydrogen atom)	133.3
C-H	C#C[CH]C=CCOCC=C + [H] (hydrogen atom)	78.7
C-H	C#CC[C]=CCOCC=C + [H] (hydrogen atom)	109.9
C-H	C#CCC=[C]COCC=C + [H] (hydrogen atom)	110.7
C-H	C#CCC=C[CH]OCC=C + [H] (hydrogen atom)	82.7
C-H	C#CCC=CCO[CH]C=C + [H] (hydrogen atom)	82.3
C-H	C#CCC=CCOC[C]=C + [H] (hydrogen atom)	109.1
C-H	[CH]=CCOCC=CCC#C + [H] (hydrogen atom)	111.1

**C=CC(Br)OCC=CC(F)(F)F**

bond	radicals formed	bond dissociation enthalpy (kcal/mol)
C-C	[CH]=C (vinyl radical) + FC(F)(F)C=CCO[CH]Br	99.4
C-Br	C=C[CH]OCC=CC(F)(F)F + [Br] (bromine atom)	55.0
C-O	C=C[CH]Br + [O]CC=CC(F)(F)F	74.6
C-O	C=CC([O])Br + [CH2]C=CC(F)(F)F	73.2
C-C	[CH2]OC(Br)C=C + [CH]=CC(F)(F)F	101.5
C-C	[CH]=CCOC(Br)C=C + F[C](F)F	109.7
C-F	C=CC(Br)OCC=C[C](F)F + [F] (fluorine atom)	115.6
C-H	[CH]=CC(Br)OCC=CC(F)(F)F + [H] (hydrogen atom)	112.5
C-H	C=[C]C(Br)OCC=CC(F)(F)F + [H] (hydrogen atom)	109.0
C-H	C=C[C](Br)OCC=CC(F)(F)F + [H] (hydrogen atom)	86.1
C-H	C=CC(Br)O[CH]C=CC(F)(F)F + [H] (hydrogen atom)	82.5
C-H	C=CC(Br)OC[C]=CC(F)(F)F + [H] (hydrogen atom)	111.5
C-H	C=CC(Br)OCC=[C]C(F)(F)F + [H] (hydrogen atom)	114.9

**C=CC(C#CC)OCC=CC(=O)O**

bond	radicals formed	bond dissociation enthalpy (kcal/mol)
C-C	[CH]=C (vinyl radical) + CC#C[CH]OCC=CC(=O)O	85.6
C-C	C=C[CH]OCC=CC(=O)O + [C]#CC	105.6
C-C	[C]#CC(C=C)OCC=CC(=O)O + [CH3] (methyl radical)	126.1
C-O	C=C[CH]C#CC + [O]CC=CC(=O)O	63.5
C-O	C=CC([O])C#CC + [CH2]C=CC(=O)O	70.8
C-C	[CH2]OC(C#CC)C=C + [CH]=CC(=O)O	100.4
C-C	[CH]=CCOC(C#CC)C=C + O=[C]O	105.9
C-O	C=CC(C#CC)OCC=C[C]=O + [OH] (hydroxyl radical)	108.7
C-H	[CH]=CC(C#CC)OCC=CC(=O)O + [H] (hydrogen atom)	111.7
C-H	C=[C]C(C#CC)OCC=CC(=O)O + [H] (hydrogen atom)	110.1
C-H	C=C[C](C#CC)OCC=CC(=O)O + [H] (hydrogen atom)	74.0
C-H	[CH2]C#CC(C=C)OCC=CC(=O)O + [H] (hydrogen atom)	91.4
C-H	C=CC(C#CC)O[CH]C=CC(=O)O + [H] (hydrogen atom)	77.6
C-H	C=CC(C#CC)OC[C]=CC(=O)O + [H] (hydrogen atom)	111.6
C-H	C=CC(C#CC)OCC=[C]C(=O)O + [H] (hydrogen atom)	113.9
O-H	C=CC(C#CC)OCC=CC([O])=O + [H] (hydrogen atom)	109.2

**C=CC(C#CC)OCC=CO**

bond	radicals formed	bond dissociation enthalpy (kcal/mol)
C-C	[CH]=C (vinyl radical) + CC#C[CH]OCC=CO	87.6
C-C	C=C[CH]OCC=CO + [C]#CC	105.0
C-C	[C]#CC(C=C)OCC=CO + [CH3] (methyl radical)	126.1
C-O	C=C[CH]C#CC + [O]CC=CO	62.1
C-O	C=CC([O])C#CC + [CH2]C=CO	74.1
C-C	[CH2]OC(C#CC)C=C + [CH]=CO	102.4
C-O	[CH]=CCOC(C#CC)C=C + [OH] (hydroxyl radical)	112.7
C-H	[CH]=CC(C#CC)OCC=CO + [H] (hydrogen atom)	111.9
C-H	C=[C]C(C#CC)OCC=CO + [H] (hydrogen atom)	111.1
C-H	C=C[C](C#CC)OCC=CO + [H] (hydrogen atom)	74.5
C-H	[CH2]C#CC(C=C)OCC=CO + [H] (hydrogen atom)	91.3
C-H	C=CC(C#CC)O[CH]C=CO + [H] (hydrogen atom)	81.7
C-H	C=CC(C#CC)OC[C]=CO + [H] (hydrogen atom)	113.0
C-H	C=CC(C#CC)OCC=[C]O + [H] (hydrogen atom)	111.0
O-H	C=CC(C#CC)OCC=C[O] + [H] (hydrogen atom)	86.0

**C=CC(C#N)OCC=CCC#N**

bond	radicals formed	bond dissociation enthalpy (kcal/mol)
C-C	[CH]=C (vinyl radical) + N#C[CH]OCC=CCC#N	90.6
C-C	C=C[CH]OCC=CCC#N + [C]#N	99.4
C-O	C=C[CH]C#N + N#CCC=CC[O]	63.9
C-O	C=CC([O])C#N + [CH2]C=CCC#N	74.0
C-C	[CH2]OC(C#N)C=C + [CH]=CCC#N	100.7
C-C	[CH]=CCOC(C#N)C=C + [CH2]C#N	94.9
C-C	[CH2]C=CCOC(C#N)C=C + [C]#N	105.2
C-H	[CH]=CC(C#N)OCC=CCC#N + [H] (hydrogen atom)	111.9
C-H	C=[C]C(C#N)OCC=CCC#N + [H] (hydrogen atom)	111.8
C-H	C=C[C](C#N)OCC=CCC#N + [H] (hydrogen atom)	77.0
C-H	C=CC(C#N)O[CH]C=CCC#N + [H] (hydrogen atom)	82.6
C-H	C=CC(C#N)OC[C]=CCC#N + [H] (hydrogen atom)	110.8
C-H	C=CC(C#N)OCC=[C]CC#N + [H] (hydrogen atom)	110.5
C-H	C=CC(C#N)OCC=C[CH]C#N + [H] (hydrogen atom)	82.8

**C=CC(C#N)OCC=COC**

bond	radicals formed	bond dissociation enthalpy (kcal/mol)
C-C	[CH]=C (vinyl radical) + COC=CCO[CH]C#N	91.1
C-C	C=C[CH]OCC=COC + [C]#N	99.1
C-O	C=C[CH]C#N + COC=CC[O]	65.7
C-O	C=CC([O])C#N + [CH2]C=COC	74.8
C-C	[CH2]OC(C#N)C=C + [CH]=COC	101.7
C-O	[CH]=CCOC(C#N)C=C + C[O] (methoxy radical)	102.9
C-O	C=CC(C#N)OCC=C[O] + [CH3] (methyl radical)	64.2
C-H	[CH]=CC(C#N)OCC=COC + [H] (hydrogen atom)	112.3
C-H	C=[C]C(C#N)OCC=COC + [H] (hydrogen atom)	111.1
C-H	C=C[C](C#N)OCC=COC + [H] (hydrogen atom)	75.9
C-H	C=CC(C#N)O[CH]C=COC + [H] (hydrogen atom)	85.6
C-H	C=CC(C#N)OC[C]=COC + [H] (hydrogen atom)	111.1
C-H	C=CC(C#N)OCC=[C]OC + [H] (hydrogen atom)	109.8
C-H	[CH2]OC=CCOC(C#N)C=C + [H] (hydrogen atom)	99.3

**C=CC(C#N)OCC=Cc1ccncc1**

bond	radicals formed	bond dissociation enthalpy (kcal/mol)
C-C	[CH]=C (vinyl radical) + N#C[CH]OCC=Cc1ccncc1	89.5
C-C	C=C[CH]OCC=Cc1ccncc1 + [C]#N	99.1
C-O	C=C[CH]C#N + [O]CC=Cc1ccncc1	65.2
C-O	C=CC([O])C#N + [CH2]C=Cc1ccncc1	69.7
C-C	[CH2]OC(C#N)C=C + [CH]=Cc1ccncc1	100.2
C-C	[CH]=CCOC(C#N)C=C + [c]1ccncc1	117.4
C-H	[CH]=CC(C#N)OCC=Cc1ccncc1 + [H] (hydrogen atom)	112.4
C-H	C=[C]C(C#N)OCC=Cc1ccncc1 + [H] (hydrogen atom)	111.2
C-H	C=C[C](C#N)OCC=Cc1ccncc1 + [H] (hydrogen atom)	75.9
C-H	C=CC(C#N)O[CH]C=Cc1ccncc1 + [H] (hydrogen atom)	78.8
C-H	C=CC(C#N)OC[C]=Cc1ccncc1 + [H] (hydrogen atom)	109.6
C-H	C=CC(C#N)OCC=[C]c1ccncc1 + [H] (hydrogen atom)	105.2
C-H	C=CC(C#N)OCC=Cc1[c]cncc1 + [H] (hydrogen atom)	112.7
C-H	C=CC(C#N)OCC=Cc1c[c]ncc1 + [H] (hydrogen atom)	107.6

**C=CC(C)OCC=CC(F)F**

bond	radicals formed	bond dissociation enthalpy (kcal/mol)
C-C	[CH]=C (vinyl radical) + C[CH]OCC=CC(F)F	97.4
C-C	C=C[CH]OCC=CC(F)F + [CH3] (methyl radical)	73.5
C-O	C=C[CH]C + [O]CC=CC(F)F	72.8
C-O	C=CC(C)[O] + [CH2]C=CC(F)F	72.5
C-C	[CH2]OC(C)C=C + [CH]=CC(F)F	98.6
C-C	[CH]=CCOC(C)C=C + F[CH]F	105.7
C-F	C=CC(C)OCC=C[CH]F + [F] (fluorine atom)	105.4
C-H	[CH]=CC(C)OCC=CC(F)F + [H] (hydrogen atom)	111.4
C-H	C=[C]C(C)OCC=CC(F)F + [H] (hydrogen atom)	109.4
C-H	C=C[C](C)OCC=CC(F)F + [H] (hydrogen atom)	84.9
C-H	[CH2]C(C=C)OCC=CC(F)F + [H] (hydrogen atom)	103.0
C-H	C=CC(C)O[CH]C=CC(F)F + [H] (hydrogen atom)	80.3
C-H	C=CC(C)OC[C]=CC(F)F + [H] (hydrogen atom)	109.6
C-H	C=CC(C)OCC=[C]C(F)F + [H] (hydrogen atom)	112.5
C-H	C=CC(C)OCC=C[C](F)F + [H] (hydrogen atom)	90.9